Geometry and vibrations, calculated (isolated molecules, Å, at the energy minimum)

**O=C(O)C=C=CCC(F)(F)F, C6H5F3O2**

16
O=C(O)C=C=CCC(F)(F)F
C 0.182 -2.487 1.735
H -0.631 2.248 0.199
C 0.543 -0.702 0.094
H 1.626 1.038 -0.118
F -1.412 2.869 -2.145
H -0.116 -1.955 3.491
F 0.735 2.801 -1.960
F -0.323 1.150 -2.851
C 0.650 0.570 -0.166
O 0.115 -3.658 2.009
C -0.380 2.063 -1.878
C 0.431 -1.979 0.371
C -0.529 1.432 -0.517
H 0.526 -2.735 -0.396
H -1.449 0.855 -0.518
O 0.034 -1.509 2.649

Frequencies (harmonic, cm-1): 29, 46, 64, 86, 110, 213, 262, 359, 364, 400, 494, 539, 546, 581, 587, 634, 654, 703, 815, 860, 888, 900, 932, 1029, 1130, 1149, 1187, 1206, 1269, 1298, 1317, 1377, 1394, 1458, 1477, 1801, 2029, 3077, 3141, 3170, 3202, 3780
Zero-point energy: 2.886 eV
Entropy at 298.15 K (vibrations below 60 cm^-1 counted as 60): 436.5 J/(mol K)
Rotational constants (GHz): 3.230, 0.376, 0.367

**COC(=O)[C@@H](O)[C@@]1(O)C[C@@H](C=O)C[C@@H](C(N)=O)[C@H]1C(C)=O, C13H19NO7**

40
COC(=O)[C@@H](O)[C@@]1(O)C[C@@H](C=O)C[C@@H](C(N)=O)[C@H]1C(C)=O
C 1.298 1.511 -0.025
H -2.123 -0.350 1.488
C -1.644 -1.766 -0.034
C 2.202 -0.895 2.337
H 0.639 3.774 -3.302
C -1.657 -0.769 -1.178
H 2.116 0.810 -0.214
C -1.316 -1.059 1.277
O 1.443 2.126 -2.326
O 1.387 -1.969 0.372
C -0.040 0.739 0.008
H -1.908 -0.757 -3.376
H -0.908 -2.542 -0.246
H -1.754 -3.802 3.178
H 1.558 2.595 -4.284
O -1.087 1.682 0.185
O 1.376 3.769 -0.801
C 1.359 2.596 -1.089
N -1.845 -3.180 2.395
H 2.501 0.154 2.355
H 0.018 0.386 2.119
H 1.572 3.085 1.034
H -2.448 -0.027 -1.015
H 3.063 -1.543 2.213
O -2.273 -2.584 -2.631
H 1.697 -1.100 3.281
O -0.739 -1.589 3.542
C 1.219 -1.119 1.226
C -0.338 -0.003 -1.286
H -2.626 -2.238 0.025
H 2.410 3.739 -3.207
C -1.256 -1.964 2.503
H -2.111 -3.558 1.506
H -0.397 0.713 -2.103
C -0.021 -0.226 1.220
C 1.518 3.136 -3.346
C -1.970 -1.424 -2.495
H 0.477 -0.697 -1.493
O 1.468 2.142 1.225
H -0.860 2.205 0.962

Frequencies (harmonic, cm-1): 19, 31, 59, 65, 71, 74, 98, 109, 130, 136, 152, 157, 178, 192, 198, 209, 247, 269, 274, 292, 311, 323, 328, 350, 378, 394, 400, 419, 436, 470, 482, 521, 546, 557, 594, 615, 633, 652, 698, 721, 752, 804, 838, 854, 870, 876, 907, 944, 953, 984, 1001, 1014, 1033, 1041, 1053, 1084, 1101, 1125, 1137, 1149, 1164, 1185, 1190, 1202, 1218, 1221, 1259, 1271, 1275, 1292, 1308, 1323, 1330, 1345, 1358, 1375, 1386, 1392, 1408, 1412, 1425, 1438, 1453, 1477, 1478, 1484, 1488, 1498, 1502, 1507, 1629, 1744, 1755, 1778, 1781, 2908, 3011, 3033, 3040, 3042, 3049, 3069, 3072, 3105, 3107, 3116, 3129, 3159, 3162, 3190, 3606, 3708, 3743, 3782
Zero-point energy: 8.846 eV
Entropy at 298.15 K (vibrations below 60 cm^-1 counted as 60): 644.6 J/(mol K)
Rotational constants (GHz): 0.434, 0.245, 0.186

**COC(=O)[C@@H](O)[C@@]1(O)C[C@@H](C=O)C[C@H](C(N)=O)[C@H]1C(C)=O, C13H19NO7**

40
COC(=O)[C@@H](O)[C@@]1(O)C[C@@H](C=O)C[C@H](C(N)=O)[C@H]1C(C)=O
C -2.233 -0.321 -2.754
C -0.828 0.354 -0.713
H -2.801 -1.076 -2.209
O -0.369 -0.228 1.599
H 1.371 3.064 -1.016
H 0.618 -3.270 3.733
H 1.441 1.557 -1.935
H -1.514 4.652 0.550
C 0.046 -0.478 0.265
H -0.930 -4.160 3.788
H -0.620 0.707 1.682
H 3.559 2.668 0.138
H 1.887 -0.598 -0.852
O -0.591 -3.197 2.052
H 0.452 -4.801 2.855
H 1.492 1.712 1.106
C -0.263 -1.976 0.045
N -1.226 3.996 -0.154
O 0.138 -0.542 -2.715
H 0.210 -2.311 -0.875
O -1.068 2.374 1.387
C -0.935 2.731 0.224
H -1.842 0.329 -0.315
H -2.770 0.624 -2.655
C 1.118 2.001 -0.991
O 4.177 0.771 -0.080
C 1.834 1.286 0.154
H -2.145 -0.597 -3.800
C -0.405 1.836 -0.881
H -1.115 4.305 -1.099
C 0.338 -2.791 1.181
O 1.512 -3.033 1.286
C 3.306 1.592 0.068
H 2.079 -0.726 0.889
H -2.027 -2.128 0.790
C -0.070 -3.906 3.182
C 1.540 -0.202 0.103
H -0.846 2.201 -1.815
C -0.872 -0.222 -2.124
O -1.649 -2.197 -0.093

Frequencies (harmonic, cm-1): 26, 34, 50, 57, 65, 86, 94, 98, 114, 137, 150, 166, 172, 174, 210, 220, 243, 252, 259, 273, 283, 292, 327, 334, 351, 374, 383, 393, 436, 480, 504, 545, 592, 606, 615, 637, 678, 683, 693, 743, 780, 796, 830, 859, 863, 876, 900, 920, 938, 976, 988, 996, 1034, 1046, 1064, 1086, 1092, 1113, 1120, 1150, 1156, 1169, 1186, 1205, 1221, 1236, 1242, 1290, 1296, 1308, 1309, 1318, 1327, 1337, 1345, 1374, 1386, 1395, 1411, 1426, 1444, 1448, 1471, 1474, 1475, 1479, 1486, 1495, 1496, 1507, 1632, 1740, 1765, 1784, 1800, 2891, 3006, 3010, 3033, 3040, 3068, 3075, 3085, 3087, 3114, 3120, 3141, 3152, 3164, 3183, 3571, 3608, 3748, 3804
Zero-point energy: 8.839 eV
Entropy at 298.15 K (vibrations below 60 cm^-1 counted as 60): 649.4 J/(mol K)
Rotational constants (GHz): 0.390, 0.248, 0.215

**COC(=O)[C@@H](O)[C@@]1(O)C[C@H](C=O)C[C@@H](C(N)=O)[C@@H]1C(C)=O, C13H19NO7**

40
COC(=O)[C@@H](O)[C@@]1(O)C[C@H](C=O)C[C@@H](C(N)=O)[C@@H]1C(C)=O
C 1.694 -0.066 1.001
C -2.421 0.015 -1.880
H -1.549 -2.017 -2.066
C -0.521 0.088 -0.232
O 1.429 -1.469 -1.701
H 0.051 -3.649 0.017
H 2.084 1.606 2.296
C 2.725 -1.011 1.607
H -0.167 2.658 2.043
N 2.902 -0.967 2.956
H 0.741 0.575 2.832
C 0.862 2.840 0.250
H -2.496 -0.740 0.125
H 2.206 0.405 0.160
O 2.050 3.041 0.183
H 2.566 -0.199 3.504
H -4.306 1.343 -3.154
C -0.962 1.164 0.756
C 1.224 1.026 1.959
O -1.497 -2.013 -1.100
H 3.657 -1.518 3.323
H 1.393 -3.908 -1.129
H -1.491 0.695 1.589
C -1.782 -0.699 -0.700
H -3.887 2.835 -2.265
H -2.718 2.097 -3.399
O -2.409 -0.456 -2.990
C 0.509 -0.877 0.415
O 3.335 -1.805 0.915
C -3.509 1.908 -2.679
H 1.731 -3.493 0.563
O 0.067 0.778 -1.321
H 0.666 0.147 -1.763
C 1.033 -1.880 -0.624
H -1.666 1.823 0.251
C 1.051 -3.335 -0.272
C 0.221 1.953 1.297
H 0.159 3.355 -0.426
O -2.983 1.175 -1.560
H 0.010 -1.425 1.220

Frequencies (harmonic, cm-1): 19, 29, 44, 66, 69, 81, 93, 116, 140, 158, 165, 192, 194, 215, 233, 237, 247, 255, 280, 309, 322, 342, 347, 355, 363, 390, 402, 449, 468, 491, 517, 555, 568, 589, 610, 618, 642, 690, 720, 731, 740, 803, 839, 854, 858, 882, 916, 943, 948, 983, 990, 1006, 1022, 1039, 1062, 1080, 1091, 1104, 1136, 1137, 1157, 1174, 1185, 1188, 1219, 1232, 1239, 1256, 1272, 1294, 1322, 1335, 1343, 1354, 1357, 1375, 1382, 1394, 1398, 1400, 1421, 1453, 1468, 1473, 1482, 1486, 1490, 1497, 1498, 1508, 1628, 1746, 1756, 1777, 1792, 2949, 3003, 3020, 3039, 3046, 3057, 3060, 3071, 3078, 3090, 3111, 3145, 3159, 3164, 3186, 3531, 3603, 3702, 3741
Zero-point energy: 8.856 eV
Entropy at 298.15 K (vibrations below 60 cm^-1 counted as 60): 631.9 J/(mol K)
Rotational constants (GHz): 0.478, 0.259, 0.196